## Bonds broken and formed (computed, gas phase, 298.15 K, bond dissociation enthalpies in kJ/mol, ±3 kJ/mol)

Nc1ccc(C(CCO)C(=O)O)cc1 + CCl -> CCO + Nc1ccc(C(CCl)C(=O)O)cc1
Broken: C-C in Nc1ccc(C(CCO)C(=O)O)cc1 371, C-Cl in CCl 350
Formed: C-C in CCO 364, C-Cl in Nc1ccc(C(CCl)C(=O)O)cc1 358
ΔH = 721 - 722 = -1 kJ/mol